# Bond dissociation enthalpy by substituent, calculated (gas phase, 298.15 K, ±0.5 kcal/mol)

{"substituent": "2-hydroxyethyl", "molecule": "C=CC(CO)CCCO", "product": "C=C[C](CO)CCCO + [H]", "bond_dissociation_enthalpy_kcal_per_mol": 82.4}
{"substituent": "methylsulfonyl", "molecule": "C=CC(CO)CS(C)(=O)=O", "product": "C=C[C](CO)CS(C)(=O)=O + [H]", "bond_dissociation_enthalpy_kcal_per_mol": 82.6}
{"substituent": "H", "molecule": "C=CC(C)CO", "product": "C=C[C](C)CO + [H]", "bond_dissociation_enthalpy_kcal_per_mol": 84.6}
{"substituent": "allyl", "molecule": "C=CCCC(C=C)CO", "product": "C=CCC[C](C=C)CO + [H]", "bond_dissociation_enthalpy_kcal_per_mol": 84.7}
{"substituent": "methoxy", "molecule": "C=CC(CO)COC", "product": "C=C[C](CO)COC + [H]", "bond_dissociation_enthalpy_kcal_per_mol": 85.6}
{"substituent": "methyl", "molecule": "C=CC(CC)CO", "product": "C=C[C](CC)CO + [H]", "bond_dissociation_enthalpy_kcal_per_mol": 85.6}

{"substituent": "chloromethyl", "molecule": "OCC(CO)CCCl", "product": "OC[C](CO)CCCl + [H]", "bond_dissociation_enthalpy_kcal_per_mol": 95.5}
{"substituent": "phenyl", "molecule": "OCC(CO)Cc1ccccc1", "product": "OC[C](CO)Cc1ccccc1 + [H]", "bond_dissociation_enthalpy_kcal_per_mol": 97.2}
{"substituent": "cyclobutyl", "molecule": "OCC(CO)CC1CCC1", "product": "OC[C](CO)CC1CCC1 + [H]", "bond_dissociation_enthalpy_kcal_per_mol": 98.3}
{"substituent": "methylthio", "molecule": "CSCC(CO)CO", "product": "CSC[C](CO)CO + [H]", "bond_dissociation_enthalpy_kcal_per_mol": 98.4}
{"substituent": "benzyl", "molecule": "OCC(CO)CCc1ccccc1", "product": "OC[C](CO)CCc1ccccc1 + [H]", "bond_dissociation_enthalpy_kcal_per_mol": 98.5}
{"substituent": "H", "molecule": "CC(CO)CO", "product": "C[C](CO)CO + [H]", "bond_dissociation_enthalpy_kcal_per_mol": 98.5}
{"substituent": "methoxy", "molecule": "COCC(CO)CO", "product": "COC[C](CO)CO + [H]", "bond_dissociation_enthalpy_kcal_per_mol": 98.7}
{"substituent": "vinyl", "molecule": "C=CCC(CO)CO", "product": "C=CC[C](CO)CO + [H]", "bond_dissociation_enthalpy_kcal_per_mol": 98.8}
{"substituent": "ethynyl", "molecule": "C#CCC(CO)CO", "product": "C#CC[C](CO)CO + [H]", "bond_dissociation_enthalpy_kcal_per_mol": 98.9}
{"substituent": "4-methoxyphenyl", "molecule": "COc1ccc(CC(CO)CO)cc1", "product": "COc1ccc(C[C](CO)CO)cc1 + [H]", "bond_dissociation_enthalpy_kcal_per_mol": 99.0}

{"substituent": "aminomethyl", "molecule": "CSc1ccc2cc(CN)oc2c1", "product": "CSc1[c]cc2cc(CN)oc2c1 + [H]", "bond_dissociation_enthalpy_kcal_per_mol": 112.3}
{"substituent": "acetamido", "molecule": "CSc1ccc2cc(NC(C)=O)oc2c1", "product": "CSc1[c]cc2cc(NC(C)=O)oc2c1 + [H]", "bond_dissociation_enthalpy_kcal_per_mol": 112.3}
{"substituent": "cyclopropyl", "molecule": "CSc1ccc2cc(C3CC3)oc2c1", "product": "CSc1[c]cc2cc(C3CC3)oc2c1 + [H]", "bond_dissociation_enthalpy_kcal_per_mol": 112.3}
{"substituent": "methoxy", "molecule": "COc1cc2ccc(SC)cc2o1", "product": "COc1cc2c[c]c(SC)cc2o1 + [H]", "bond_dissociation_enthalpy_kcal_per_mol": 112.4}
{"substituent": "hydroxy", "molecule": "CSc1ccc2cc(O)oc2c1", "product": "CSc1[c]cc2cc(O)oc2c1 + [H]", "bond_dissociation_enthalpy_kcal_per_mol": 112.5}
{"substituent": "dimethylamino", "molecule": "CSc1ccc2cc(N(C)C)oc2c1", "product": "CSc1[c]cc2cc(N(C)C)oc2c1 + [H]", "bond_dissociation_enthalpy_kcal_per_mol": 112.5}
{"substituent": "amino", "molecule": "CSc1ccc2cc(N)oc2c1", "product": "CSc1[c]cc2cc(N)oc2c1 + [H]", "bond_dissociation_enthalpy_kcal_per_mol": 112.6}
{"substituent": "acetoxy", "molecule": "CSc1ccc2cc(OC(C)=O)oc2c1", "product": "CSc1[c]cc2cc(OC(C)=O)oc2c1 + [H]", "bond_dissociation_enthalpy_kcal_per_mol": 112.9}
{"substituent": "benzyl", "molecule": "CSc1ccc2cc(Cc3ccccc3)oc2c1", "product": "CSc1[c]cc2cc(Cc3ccccc3)oc2c1 + [H]", "bond_dissociation_enthalpy_kcal_per_mol": 113.0}
{"substituent": "ethyl", "molecule": "CCc1cc2ccc(SC)cc2o1", "product": "CCc1cc2c[c]c(SC)cc2o1 + [H]", "bond_dissociation_enthalpy_kcal_per_mol": 113.0}
{"substituent": "tert-butyl", "molecule": "CSc1ccc2cc(C(C)(C)C)oc2c1", "product": "CSc1[c]cc2cc(C(C)(C)C)oc2c1 + [H]", "bond_dissociation_enthalpy_kcal_per_mol": 113.0}
{"substituent": "phenyl", "molecule": "CSc1ccc2cc(-c3ccccc3)oc2c1", "product": "CSc1[c]cc2cc(-c3ccccc3)oc2c1 + [H]", "bond_dissociation_enthalpy_kcal_per_mol": 113.1}
{"substituent": "vinyl", "molecule": "C=Cc1cc2ccc(SC)cc2o1", "product": "C=Cc1cc2c[c]c(SC)cc2o1 + [H]", "bond_dissociation_enthalpy_kcal_per_mol": 113.1}
{"substituent": "chloro", "molecule": "CSc1ccc2cc(Cl)oc2c1", "product": "CSc1[c]cc2cc(Cl)oc2c1 + [H]", "bond_dissociation_enthalpy_kcal_per_mol": 113.1}
{"substituent": "mercapto", "molecule": "CSc1ccc2cc(S)oc2c1", "product": "CSc1[c]cc2cc(S)oc2c1 + [H]", "bond_dissociation_enthalpy_kcal_per_mol": 113.2}
{"substituent": "carbamoyl", "molecule": "CSc1ccc2cc(C(N)=O)oc2c1", "product": "CSc1[c]cc2cc(C(N)=O)oc2c1 + [H]", "bond_dissociation_enthalpy_kcal_per_mol": 113.2}
{"substituent": "acetyl", "molecule": "CSc1ccc2cc(C(C)=O)oc2c1", "product": "CSc1[c]cc2cc(C(C)=O)oc2c1 + [H]", "bond_dissociation_enthalpy_kcal_per_mol": 113.3}
{"substituent": "trifluoromethyl", "molecule": "CSc1ccc2cc(C(F)(F)F)oc2c1", "product": "CSc1[c]cc2cc(C(F)(F)F)oc2c1 + [H]", "bond_dissociation_enthalpy_kcal_per_mol": 113.5}
{"substituent": "methoxycarbonyl", "molecule": "COC(=O)c1cc2ccc(SC)cc2o1", "product": "COC(=O)c1cc2c[c]c(SC)cc2o1 + [H]", "bond_dissociation_enthalpy_kcal_per_mol": 114.0}
{"substituent": "carboxy", "molecule": "CSc1ccc2cc(C(=O)O)oc2c1", "product": "CSc1[c]cc2cc(C(=O)O)oc2c1 + [H]", "bond_dissociation_enthalpy_kcal_per_mol": 114.0}